## Conformers (calculated, gas phase, atoms numbered as in the SMILES, hydrogens last, from a machine-learned potential, ±0.4 kJ/mol)

### CS[C@H]1CCCC[C@@H]1C1CC1

conformer	shape	ΔE (kJ/mol)
1	C1-S2-C3-C4 59°; C7-C8-C9-C10 74°; S2 on C3 equatorial; C9 on C8 equatorial	0.00
2	C1-S2-C3-C4 -62°; C7-C8-C9-C10 144°; S2 on C3 equatorial; C9 on C8 equatorial	2.77
3	C1-S2-C3-C4 159°; C7-C8-C9-C10 153°; S2 on C3 axial; C9 on C8 axial	2.82
4	C1-S2-C3-C4 73°; C7-C8-C9-C10 153°; S2 on C3 axial; C9 on C8 axial	3.25
5	C1-S2-C3-C4 -71°; C7-C8-C9-C10 23°; S2 on C3 equatorial; C9 on C8 equatorial	6.27

### C=C[C@H](C=O)O/C=C/C(C)=O

conformer	shape	ΔE (kJ/mol)
1	C1-C2-C3-C4 -104°; C2-C3-C4-O5 94°; C2-C3-O6-C7 -173°; C3-O6-C7-C8 2°; C7-C8-C9-C10 -179°	0.00
2	C1-C2-C3-C4 -98°; C2-C3-C4-O5 71°; C2-C3-O6-C7 -75°; C3-O6-C7-C8 1°; C7-C8-C9-C10 -179°	2.84
3	C1-C2-C3-C4 -104°; C2-C3-C4-O5 82°; C2-C3-O6-C7 -76°; C3-O6-C7-C8 1°; C7-C8-C9-C10 1°	3.36
4	C1-C2-C3-C4 -48°; C2-C3-C4-O5 82°; C2-C3-O6-C7 -76°; C3-O6-C7-C8 1°; C7-C8-C9-C10 179°	4.82
5	C1-C2-C3-C4 -101°; C2-C3-C4-O5 -120°; C2-C3-O6-C7 -77°; C3-O6-C7-C8 0°; C7-C8-C9-C10 -1°	5.97